Deprotonation enthalpies (calculated, isolated molecules, 298.15 K, ±0.6 kcal/mol)

OC(c1ccc2[nH]nnc2c1)C1CCc2[nH]nnc2C1:

ion formed: atom, deprotonation enthalpy (kcal/mol)
- OC(c1ccc2[n-]nnc2c1)C1CCc2[nH]nnc2C1: N, 328.7
- OC(c1ccc2[nH]nnc2c1)C1CCc2[n-]nnc2C1: N, 337.1
- [O-]C(c1ccc2[nH]nnc2c1)C1CCc2[nH]nnc2C1: O, 356.5

N#Cc1ccc(CC(F)CN)cc1:

- N#Cc1ccc(CC(F)C[NH-])cc1: N, 377.0

CN(C)CNS(=O)(=O)C[N+](=O)[O-]:

- CN(C)CNS(=O)(=O)[CH-][N+](=O)[O-]: C, 329.8
- CN(C)C[N-]S(=O)(=O)C[N+](=O)[O-]: N, 333.1

CC#CC(C)(O)OC:

- CC#CC(C)([O-])OC: O, 360.4

COc1c[nH]c2cc(SC)ccc12:

- COc1c[n-]c2cc(SC)ccc12: N, 345.5

CC(=O)NCNC(=O)C(N)C1CC1:

- CC(=O)NC[N-]C(=O)C(N)C1CC1: N, 347.6
- CC(=O)[N-]CNC(=O)C(N)C1CC1: N, 353.5
- CC(=O)NCNC(=O)[C-](N)C1CC1: C, 366.6
- [CH2-]C(=O)NCNC(=O)C(N)C1CC1: C, 366.9

CC(=O)NN1CCN(C2CC2)CC1:

- CC(=O)[N-]N1CCN(C2CC2)CC1: N, 354.0
- [CH2-]C(=O)NN1CCN(C2CC2)CC1: C, 373.2

CC(=O)CNC(=O)OCC(C)=O:

- CC(=O)C[N-]C(=O)OCC(C)=O: N, 344.0
- CC(=O)[CH-]NC(=O)OCC(C)=O: C, 348.8
- [CH2-]C(=O)CNC(=O)OCC(C)=O: C, 351.4
- [CH2-]C(=O)COC(=O)NCC(C)=O: C, 353.0
- CC(=O)[CH-]OC(=O)NCC(C)=O: C, 355.7